## Vibrations (computed, isolated molecules, harmonic)

### CCCC(C)(C)c1ccccc1, C12H18

Vibrational wavenumbers, cm⁻¹: 44, 62, 70, 148, 179, 229, 247, 255, 293, 322, 330, 348, 352, 412, 447, 473, 537, 575, 628, 712, 722, 747, 778, 855, 858, 885, 921, 932, 954, 978, 989, 1004, 1017, 1021, 1051, 1068, 1089, 1099, 1122, 1147, 1173, 1203, 1210, 1241, 1258, 1312, 1320, 1327, 1351, 1360, 1397, 1402, 1416, 1421, 1478, 1484, 1495, 1498, 1501, 1507, 1510, 1515, 1524, 1535, 1628, 1651, 3010, 3027, 3032, 3034, 3038, 3050, 3078, 3102, 3106, 3107, 3113, 3114, 3120, 3175, 3182, 3192, 3204, 3211
Zero-point energy: 708.8 kJ/mol
Entropy at 298.15 K (vibrations below 60 cm^-1 counted as 60): 456.1 J/(mol K)
Rotational constants (GHz): 1.281, 0.649, 0.564

### CN(C)C(C)(C)C, C6H15N

Vibrational wavenumbers, cm⁻¹: 10, 191, 230, 245, 258, 265, 299, 340, 366, 375, 438, 477, 484, 496, 704, 843, 926, 941, 957, 1006, 1043, 1046, 1071, 1118, 1185, 1210, 1228, 1265, 1310, 1312, 1395, 1398, 1422, 1441, 1472, 1479, 1491, 1494, 1500, 1504, 1513, 1519, 1523, 1526, 1535, 2950, 2956, 3036, 3038, 3043, 3082, 3084, 3110, 3113, 3117, 3121, 3122, 3124, 3144, 3145
Zero-point energy: 538.5 kJ/mol
Entropy at 298.15 K (vibrations below 60 cm^-1 counted as 60): 377.6 J/(mol K)
Rotational constants (GHz): 3.156, 2.312, 1.933

### CN(C)C(C)(C)CBr, C6H14BrN

Vibrational wavenumbers, cm⁻¹: 84, 100, 162, 224, 240, 252, 270, 300, 329, 356, 374, 404, 457, 478, 517, 680, 721, 844, 865, 948, 980, 1010, 1024, 1071, 1103, 1119, 1177, 1185, 1217, 1257, 1290, 1305, 1318, 1404, 1417, 1446, 1469, 1480, 1490, 1495, 1497, 1503, 1514, 1522, 1523, 1529, 2953, 2970, 3042, 3045, 3086, 3089, 3114, 3116, 3126, 3131, 3135, 3139, 3151, 3186
Zero-point energy: 515.8 kJ/mol
Entropy at 298.15 K (vibrations below 60 cm^-1 counted as 60): 410.4 J/(mol K)
Rotational constants (GHz): 2.948, 0.676, 0.636

### CN(C)C(C)(C)CCO, C7H17NO

Vibrational wavenumbers, cm⁻¹: 72, 96, 163, 226, 231, 262, 266, 282, 311, 340, 368, 390, 421, 466, 468, 486, 571, 685, 715, 815, 866, 944, 947, 986, 992, 1013, 1065, 1069, 1115, 1120, 1164, 1187, 1199, 1218, 1259, 1271, 1308, 1321, 1380, 1398, 1401, 1418, 1443, 1469, 1478, 1491, 1494, 1497, 1502, 1505, 1516, 1520, 1524, 1527, 1536, 2972, 2986, 3002, 3034, 3037, 3043, 3077, 3084, 3090, 3092, 3112, 3118, 3120, 3125, 3149, 3152, 3596
Zero-point energy: 631.4 kJ/mol
Entropy at 298.15 K (vibrations below 60 cm^-1 counted as 60): 413.5 J/(mol K)
Rotational constants (GHz): 1.906, 1.381, 1.159

### CN(C)C(C)(C)Cc1ccccc1, C12H19N

Vibrational wavenumbers, cm⁻¹: 34, 65, 81, 109, 214, 234, 243, 253, 269, 281, 322, 334, 378, 384, 413, 433, 456, 466, 487, 536, 619, 629, 702, 710, 764, 833, 850, 855, 905, 926, 942, 978, 984, 1002, 1006, 1020, 1026, 1052, 1072, 1097, 1118, 1155, 1168, 1172, 1190, 1200, 1216, 1237, 1257, 1304, 1315, 1340, 1352, 1369, 1397, 1415, 1442, 1471, 1484, 1486, 1492, 1496, 1498, 1504, 1512, 1519, 1523, 1528, 1533, 1631, 1653, 2944, 2961, 3032, 3039, 3043, 3075, 3083, 3087, 3107, 3112, 3115, 3128, 3132, 3142, 3165, 3179, 3189, 3200, 3207
Zero-point energy: 752.9 kJ/mol
Entropy at 298.15 K (vibrations below 60 cm^-1 counted as 60): 469.6 J/(mol K)
Rotational constants (GHz): 1.474, 0.514, 0.460

### CN(C)CC(C)(C)C(N)=O, C7H16N2O

Vibrational wavenumbers, cm⁻¹: 33, 75, 108, 192, 227, 230, 246, 260, 280, 316, 319, 334, 365, 388, 424, 436, 459, 528, 600, 715, 717, 799, 864, 887, 932, 966, 1008, 1033, 1064, 1072, 1123, 1135, 1164, 1192, 1228, 1254, 1264, 1300, 1334, 1387, 1394, 1408, 1427, 1444, 1469, 1485, 1494, 1496, 1499, 1504, 1507, 1514, 1518, 1526, 1613, 1750, 2959, 2964, 2974, 3031, 3041, 3066, 3078, 3089, 3106, 3115, 3124, 3126, 3144, 3153, 3487, 3696
Zero-point energy: 612.8 kJ/mol
Entropy at 298.15 K (vibrations below 60 cm^-1 counted as 60): 439.4 J/(mol K)
Rotational constants (GHz): 1.928, 0.962, 0.825